Bonds broken and formed, computed (gas phase, 298.15 K, bond dissociation enthalpies in kJ/mol, ±2 kJ/mol):

O=CCC=CC(=O)CCc1ccccc1 + [H][H] -> C=CCC=O + O=CCCc1ccccc1; broken C-C in O=CCC=CC(=O)CCc1ccccc1 406, H-H in [H][H] 435; formed C-H in C=CCC=O 464, C-H in O=CCCc1ccccc1 373; ΔH 841 - 837 = 4 kJ/mol

O=[N+]([O-])c1ccnc(O)c1 + Cl -> O=[N+]([O-])c1cc(O)nc(Cl)c1 + [H][H]; broken C-H in O=[N+]([O-])c1ccnc(O)c1 459, Cl-H in Cl 431; formed C-Cl in O=[N+]([O-])c1cc(O)nc(Cl)c1 391, H-H in [H][H] 435; ΔH 890 - 826 = 64 kJ/mol

C=CCNS(=O)(=O)COC + Br -> COCS(=O)(=O)NCBr + C=C; broken C-C in C=CCNS(=O)(=O)COC 400, Br-H in Br 365; formed C-Br in COCS(=O)(=O)NCBr 270, C-H in C=C 462; ΔH 765 - 732 = 33 kJ/mol